**Tautomers, calculated (isolated molecules, 298.15 K, ±0.7 to 3 kJ/mol)**

tautomer A: tautomer B, ΔH (A to B) (kJ/mol), ΔG (A to B) (kJ/mol)
- NC(=O)c1cccc(N)n1: N=c1cccc(C(N)=O)[nH]1, 74.0, 73.9
- NC(=O)c1cccc(N)n1: N=C(O)c1cccc(=N)[nH]1, 128.4, 129.6
- NC(=O)c1cccc(N)n1: N=C(O)c1cccc(N)n1, 48.4, 51.2
- C[Si](C)(C)C1CC1=O: C[Si](C)(C)C1C=C1O, 118.5, 116.3
- C[Si](C)(C)C1CC1=O: C[Si](C)(C)C1=C(O)C1, 77.9, 74.8
- COCNC(=O)C(N)[N+](=O)[O-]: COCN=C(O)C(N)=[N+]([O-])O, 63.1, 64.4
- COCNC(=O)C(N)[N+](=O)[O-]: COCNC(=O)C(N)=[N+]([O-])O, 16.6, 17.6
- COCNC(=O)C(N)[N+](=O)[O-]: COCNC(O)C(=N)[N+](=O)[O-], 105.2, 104.7
- COCNC(=O)C(N)[N+](=O)[O-]: COCN=C(O)C(N)[N+](=O)[O-], 52.8, 50.5
- CC(=O)NC1CCCC(OC(C)=O)N1: C=C(O)NC1CCCC(OC(C)=O)N1, 101.4, 109.1
- CC(=O)NC1CCCC(OC(C)=O)N1: CC(=O)OC1CCCC(N=C(C)O)N1, 53.5, 60.0
- CC(=O)NC1CCCC(OC(C)=O)N1: C=C(O)OC1CCCC(NC(C)=O)N1, 116.2, 119.5
- CC(=O)NC1CCCC(OC(C)=O)N1: C=C(O)NC1CCCC(OC(=C)O)N1, 214.3, 223.6
- CC(=O)c1csc(CO)n1: C=C(O)c1csc(CO)n1, 45.9, 48.3
- CP(C)C(O)CC(=O)Cc1ccncc1: CP(C)C(O)C=C(O)Cc1ccncc1, 35.0, 36.8
- CP(C)C(O)CC(=O)Cc1ccncc1: CP(C)C(O)CC(O)=Cc1ccncc1, 28.0, 31.5
- CP(C)C(O)CC(=O)Cc1ccncc1: CP(C)C(O)CC(=O)C=C1C=CNC=C1, 39.8, 40.6
- CP(C)C(O)CC(=O)Cc1ccncc1: CP(C)C(O)C=C(O)C=C1C=CNC=C1, 112.8, 112.5
- CC(=O)OC1CCC(c2ccccc2)C1: C=C(O)OC1CCC(c2ccccc2)C1, 108.6, 112.3
- C1COc2[nH]nnc2C1: C1COc2nn[nH]c2C1, 1.4, 1.5
- C1COc2[nH]nnc2C1: C1COc2n[nH]nc2C1, -20.7, -20.6
- CC(=O)OC(N)C(=O)NCC#N: CC(=O)OC(N)C(O)=NCC#N, 52.9, 53.9
- CC(=O)OC(N)C(=O)NCC#N: C=C(O)OC(N)C(O)=NCC#N, 163.9, 170.1
- CC(=O)OC(N)C(=O)NCC#N: C=C(O)OC(=N)C(O)NCC#N, 181.5, 183.4
- CC(=O)OC(N)C(=O)NCC#N: CC(=O)OC(N)=C(O)NCC#N, 102.8, 100.5
- N#Cc1cc2ccc(C(N)=O)cc2o1: N#Cc1cc2ccc(C(=N)O)cc2o1, 47.3, 48.5
- O=CS: OC=S, 13.3, 14.5